# Bond lengths and angles of C=C[C@@H]1N[C@@H](OCC)SC[C@H]1Sc1cccc(P(C)C)c1, calculated (isolated molecules, atoms numbered as in the SMILES, hydrogens last)

bond: length (Å)
- C1=C2: 1.331
- C2-C3: 1.497
- C3-N4: 1.470
- N4-C5: 1.433
- C5-O6: 1.413
- O6-C7: 1.424
- C7-C8: 1.516
- C5-S9: 1.819
- S9-C10: 1.807
- C10-C11: 1.519
- C11-S12: 1.828
- S12-C13: 1.772
- C13:C14: 1.396
- C14:C15: 1.390
- C15:C16: 1.392
- C16:C17: 1.397
- C17-P18: 1.835
- P18-C19: 1.839
- P18-C20: 1.838
- C17:C21: 1.396
- C11-C3: 1.532
- C21:C13: 1.394
- C1-H22: 1.080
- C1-H23: 1.082
- C2-H24: 1.085
- C3-H25: 1.097
- N4-H26: 1.013
- C5-H27: 1.092
- C7-H28: 1.092
- C7-H29: 1.088
- C8-H30: 1.089
- C8-H31: 1.089
- C8-H32: 1.089
- C10-H33: 1.089
- C10-H34: 1.091
- C11-H35: 1.092
- C14-H36: 1.081
- C15-H37: 1.081
- C16-H38: 1.082
- C19-H39: 1.090
- C19-H40: 1.091
- C19-H41: 1.089
- C20-H42: 1.091
- C20-H43: 1.089
- C20-H44: 1.090
- C21-H45: 1.083

angle: value (degrees)
- C1-C2-C3: 123.5
- C2-C3-N4: 107.2
- C2-C3-C11: 111.8
- N4-C3-C11: 109.0
- C3-N4-C5: 115.7
- N4-C5-O6: 109.1
- N4-C5-S9: 110.6
- O6-C5-S9: 113.0
- C5-O6-C7: 116.2
- O6-C7-C8: 113.3
- C5-S9-C10: 96.2
- S9-C10-C11: 111.0
- C10-C11-S12: 110.6
- C10-C11-C3: 111.4